Electron affinities of radicals (computed, gas phase, 298.15 K, ±2 kJ/mol):

radical,anion,electron affinity (kJ/mol)
[CH2]C(=O)OC(O)C=CC(=O)C(C)=O,[CH2-]C(=O)OC(O)C=CC(=O)C(C)=O,234.1
[CH2]C(=O)C(=O)C=CC(O)OC(C)=O,[CH2-]C(=O)C(=O)C=CC(O)OC(C)=O,238.5
[CH2]C(=O)OC(O)C=CC=O,[CH2-]C(=O)OC(O)C=CC=O,243.3
[CH2]C(=O)OC(=O)C=CCO,[CH2-]C(=O)OC(=O)C=CCO,253.4
CC(=O)OC(=O)C=CC[O],CC(=O)OC(=O)C=CC[O-],256.2
CC(C)(C)C([O])C=CC(=O)CC(=O)O,CC(C)(C)C([O-])C=CC(=O)CC(=O)O,292.5
CC(C)(C)C(O)C=CC(=O)[CH]C(=O)O,CC(C)(C)C(O)C=CC(=O)[CH-]C(=O)O,354.3
CC(C)(C)C(O)C=CC(=O)CC([O])=O,CC(C)(C)C(O)C=CC(=O)CC(=O)[O-],386.1